Electron affinities of radicals (computed, isolated molecules, 298.15 K, from a machine-learned potential, ±0.02 eV)

radical	anion	electron affinity (eV)
CC(C)[CH]C(=O)O	CC(C)[CH-]C(=O)O	1.709
CC(C)CC([O])=O	CC(C)CC(=O)[O-]	3.368
O=C1[CH]C(O)CN1Br	O=C1[CH-]C(O)CN1Br	2.496
[O]C1CC(=O)N(Br)C1	O=C1CC([O-])CN1Br	2.803